Geometry, calculated (isolated molecules, Å, at the energy minimum):

**NCN1CC[C@H]2CCN[C@](CO)(NO)[C@@H]2[C@@H]1CCO, C12H26N4O3**

Rotational constants (GHz): 0.466, 0.348, 0.286

45
NCN1CC[C@H]2CCN[C@](CO)(NO)[C@@H]2[C@@H]1CCO
H -1.419 2.110 -1.297
H -2.024 0.824 2.841
H 2.986 0.320 0.332
C -0.064 -0.243 0.414
H -3.224 2.620 0.559
N 3.328 1.025 -1.584
H 3.598 0.677 -2.494
C -0.704 -1.627 0.268
C -0.251 2.061 1.453
N -1.379 0.180 2.399
N 1.804 -0.721 -1.092
H 0.558 1.204 2.953
H -0.159 -2.254 2.252
C 0.635 0.173 -0.886
C -0.296 1.578 -2.790
C -1.067 -2.137 1.655
H 0.100 2.543 0.543
H 3.812 -0.864 -0.694
C 1.685 -2.027 -0.441
N -2.122 1.104 0.235
O -0.836 2.564 -1.922
H -0.039 -2.584 -1.564
H -2.589 0.243 -0.031
C 3.044 -0.083 -0.692
H -1.635 -1.554 -0.305
H -1.554 -3.113 1.591
O 0.871 1.813 2.274
H 2.366 -2.719 -0.938
H 0.742 -0.352 1.145
H 0.717 1.896 -3.042
C -1.998 -1.144 2.330
H 1.051 1.172 -0.765
H 4.083 1.592 -1.224
H 1.995 -1.987 0.617
H -2.952 -1.125 1.782
C 0.257 -2.540 -0.515
C -0.989 0.762 1.117
H -2.224 -1.456 3.349
H -1.273 -0.122 -1.939
H 0.211 -3.558 -0.125
C -0.250 0.202 -2.148
O -3.123 1.781 1.016
H 0.162 -0.503 -2.870
H -0.879 1.533 -3.715
H -0.956 2.736 1.949

**S[C@H](Cl)CCC1CC1, C6H11ClS**

Rotational constants (GHz): 2.349, 0.769, 0.688

19
S[C@H](Cl)CCC1CC1
H 1.651 0.044 -0.324
H -0.015 -1.591 -2.078
H -1.190 1.159 0.175
H 3.921 1.086 0.273
C -1.977 -1.079 -1.169
C -0.897 -0.930 -0.139
C 0.461 0.540 1.414
C 1.585 0.820 0.430
C -0.890 0.283 0.754
H 0.754 -0.339 1.994
S 3.135 0.920 1.342
C -0.565 -0.795 -1.601
H -0.347 0.198 -1.970
H -2.695 -0.275 -1.250
Cl 1.254 2.333 -0.485
H -2.375 -2.065 -1.353
H -1.633 0.157 1.544
H -0.569 -1.848 0.335
H 0.392 1.380 2.107